## Calculated heats of reaction (isolated molecules, 298.15 K, machine-learned potential, ±0.8 kcal/mol)

reaction: type; reaction enthalpy (kcal/mol)
- COc1ccc(C(=O)OCCl)cc1 + Cl (hydrogen chloride) → COC(=O)c1ccc(OC)cc1 + ClCl (chlorine): reverse of the chlorination of a saturated carbon; 27.1
- CO (methanol) + COc1ccc(C(=O)O)cc1 → COC(=O)c1ccc(OC)cc1 + O (water): reverse of the hydrolysis of the C(=O)-O bond; -4.8
- COC=O (methyl formate) + Cc1ccc(OP(=O)(O)O)cc1 → COC(=O)c1ccc(OP(=O)(O)O)cc1 + C (methane): reverse of the exchange of groups with methane; -10.0
- COC(=O)c1ccc(OP(=O)(O)O)c(Cl)c1 + Cl (hydrogen chloride) → COC(=O)c1ccc(OP(=O)(O)O)cc1 + ClCl (chlorine): reverse of the chlorination of the aromatic ring; 26.4
- COC(=O)c1ccc(O)cc1 + O=S(=O)(O)O → COC(=O)c1ccc(OS(=O)(=O)O)cc1 + O (water): reverse of the hydrolysis of the sulfonate or sulfate; 2.2
- COC=O (methyl formate) + Cc1ccc(OS(=O)(=O)O)cc1 → COC(=O)c1ccc(OS(=O)(=O)O)cc1 + C (methane): reverse of the exchange of groups with methane; -9.2
- O=C(OCCl)c1ccc(O[N+](=O)[O-])cc1 + Cl (hydrogen chloride) → COC(=O)c1ccc(O[N+](=O)[O-])cc1 + ClCl (chlorine): reverse of the chlorination of a saturated carbon; 27.8
- COC(=O)c1ccc(O[N+](=O)[O-])c(Cl)c1 + Cl (hydrogen chloride) → COC(=O)c1ccc(O[N+](=O)[O-])cc1 + ClCl (chlorine): reverse of the chlorination of the aromatic ring; 27.6
- COC(=O)c1ccc(Oc2ccc(Cl)cc2)cc1 + Cl (hydrogen chloride) → COC(=O)c1ccc(Oc2ccccc2)cc1 + ClCl (chlorine): reverse of the chlorination of the aromatic ring; 28.7
- COC(=O)c1ccc(Oc2ccccc2)cc1Cl + Cl (hydrogen chloride) → COC(=O)c1ccc(Oc2ccccc2)cc1 + ClCl (chlorine): reverse of the chlorination of the aromatic ring; 23.9
- COC(=O)c1ccc(P(C)C)c([N+](=O)[O-])c1 + O (water) → COC(=O)c1ccc(P(C)C)cc1 + O[N+](=O)[O-] (nitric acid): reverse of the nitration of the aromatic ring with nitric acid; 27.8
- CP(C)c1ccc(C(=O)OCCl)cc1 + Cl (hydrogen chloride) → COC(=O)c1ccc(P(C)C)cc1 + ClCl (chlorine): reverse of the chlorination of a saturated carbon; 26.9